Computed conformers (isolated molecules, atoms numbered as in the SMILES, hydrogens last, from a machine-learned potential, ±0.4 kJ/mol)

CC(=O)c1cc(C(=O)O)[nH]n1:

| conformer | shape | relative energy (kJ/mol) |
| --- | --- | --- |
| 1 | C1-C2-C4-C5 180°; C5-C6-C7-O8 -180°; C6-C7-O9-H16 180° | 0.0 |
| 2 | C1-C2-C4-C5 180°; C5-C6-C7-O8 0°; C6-C7-O9-H16 -180° | 5.0 |
| 3 | C1-C2-C4-C5 0°; C5-C6-C7-O8 179°; C6-C7-O9-H16 180° | 16.8 |
| 4 | C1-C2-C4-C5 -180°; C5-C6-C7-O8 180°; C6-C7-O9-H16 0° | 18.4 |
| 5 | C1-C2-C4-C5 0°; C5-C6-C7-O8 0°; C6-C7-O9-H16 180° | 20.3 |

CC(=O)c1cc(C(=O)O)n[nH]1:

| conformer | shape | relative energy (kJ/mol) |
| --- | --- | --- |
| 1 | C1-C2-C4-C5 0°; C5-C6-C7-O8 0°; C6-C7-O9-H16 0°; hydrogen bond O9-H···N10 2.13 Å | 0.0 |
| 2 | C1-C2-C4-C5 0°; C5-C6-C7-O8 0°; C6-C7-O9-H16 180° | 2.2 |
| 3 | C1-C2-C4-C5 0°; C5-C6-C7-O8 180°; C6-C7-O9-H16 180° | 6.1 |
| 4 | C1-C2-C4-C5 -180°; C5-C6-C7-O8 0°; C6-C7-O9-H16 0°; hydrogen bond O9-H···N10 2.12 Å | 17.7 |
| 5 | C1-C2-C4-C5 179°; C5-C6-C7-O8 0°; C6-C7-O9-H16 -180° | 18.7 |

CC(=O)c1cc(C(N)=O)n[nH]1:

| conformer | shape | relative energy (kJ/mol) |
| --- | --- | --- |
| 1 | C1-C2-C4-C5 0°; C5-C6-C7-N8 180°; C6-C7-N8-H16 0° | 0.0 |
| 2 | C1-C2-C4-C5 -179°; C5-C6-C7-N8 -180°; C6-C7-N8-H16 -1° | 18.0 |
| 3 | C1-C2-C4-C5 0°; C5-C6-C7-N8 -21°; C6-C7-N8-H16 -172° | 27.6 |

CC(=O)c1cc(C)[nH]n1:

| conformer | shape | relative energy (kJ/mol) |
| --- | --- | --- |
| 1 | C1-C2-C4-C5 -180° | 0.0 |
| 2 | C1-C2-C4-C5 0° | 17.7 |

CC(=O)c1cc(C2CC2)n[nH]1:

| conformer | shape | relative energy (kJ/mol) |
| --- | --- | --- |
| 1 | C1-C2-C4-C5 0°; C5-C6-C7-C8 147° | 0.0 |
| 2 | C1-C2-C4-C5 0°; C5-C6-C7-C8 -35° | 1.8 |
| 3 | C1-C2-C4-C5 -179°; C5-C6-C7-C8 144° | 13.7 |
| 4 | C1-C2-C4-C5 -179°; C5-C6-C7-C8 -35° | 14.8 |

CC(=O)c1cc(C=O)[nH]n1:

| conformer | shape | relative energy (kJ/mol) |
| --- | --- | --- |
| 1 | C1-C2-C4-C5 180°; C5-C6-C7-O8 -180° | 0.0 |
| 2 | C1-C2-C4-C5 -179°; C5-C6-C7-O8 0° | 14.6 |
| 3 | C1-C2-C4-C5 1°; C5-C6-C7-O8 -180° | 18.0 |
| 4 | C1-C2-C4-C5 1°; C5-C6-C7-O8 0° | 29.1 |